Electron affinities of radicals, computed (isolated molecules, 298.15 K, machine-learned potential, ±1.8 kJ/mol)

{"radical": "O=C(Br)[CH]CCl", "anion": "O=C(Br)[CH-]CCl", "electron_affinity_kj_per_mol": 307}